## Reaction thermochemistry (computed, gas phase, 298.15 K, ±0.03 eV)

| reaction | type | ΔH (eV) | Gibbs energy of reaction (eV) |
| --- | --- | --- | --- |
| CC(=O)C1CC(CO)OC1=O + hydrogen cyanide (C#N) → CC(O)(C#N)C1CC(CO)OC1=O | addition of hydrogen cyanide to the carbonyl group | -0.516 | 0.008 |
| CN(C)CSCCO + chlorine (ClCl) → CN(C)CSC(Cl)CO + hydrogen chloride (Cl) | chlorination of a saturated carbon | -1.359 | -1.289 |
| CC(=O)CC(=O)Nc1cccc(C2CC2)c1 + methylamine (CN) → CN=C(C)CC(=O)Nc1cccc(C2CC2)c1 + water (O) | imine formation with methylamine | 0.000 | 0.043 |
| O=CCC(O)=C[N+](=O)[O-] + chlorine (ClCl) → O=CC(Cl)C(O)=C[N+](=O)[O-] + hydrogen chloride (Cl) | chlorination of a saturated carbon | -1.021 | -0.994 |
| COc1ccc(F)cn1 + chlorine (ClCl) → COc1ccc(F)c(Cl)n1 + hydrogen chloride (Cl) | chlorination of the aromatic ring | -1.245 | -1.223 |
| C[Si](C)(C)CC(=O)C(O)S(C)(=O)=O + water (O) → C[Si](C)(C)CC(O)(O)C(O)S(C)(=O)=O | hydration of the carbonyl group | -0.111 | 0.417 |
| CC(=O)OC(=C=O)CCF + water (O) → acetic acid (CC(=O)O) + O=C=C(O)CCF | hydrolysis of the C(=O)-O bond | 0.011 | -0.056 |
| CC(=O)OCCCCC(C)(C)C + chlorine (ClCl) → CC(=O)OCCCC(Cl)C(C)(C)C + hydrogen chloride (Cl) | chlorination of a saturated carbon | -1.352 | -1.288 |